Calculated tautomeric equilibria (isolated molecules, 298.15 K, from a machine-learned potential, ±0.3 kcal/mol)

| tautomer A | tautomer B | ΔH (A to B) (kcal/mol) | ΔG (A to B) (kcal/mol) | B at equilibrium (%) |
| --- | --- | --- | --- | --- |
| CN=NC=C(O)O | CN=NCC(=O)O | -11.2 | -12.6 | >99 |
| CNN=CC(=O)O | CN=NCC(=O)O | 5.5 | 4.8 | <1 |